**Proton affinities, computed (isolated molecules, 298.15 K, ±2 kJ/mol)**

OCOc1ncns1

| ion formed | atom | proton affinity (kJ/mol) |
| --- | --- | --- |
| OCOc1[nH+]cns1 | N | 877.9 |
| OCOc1nc[nH+]s1 | N | 861.2 |

COc1ccc(O)nc1

| ion formed | atom | proton affinity (kJ/mol) |
| --- | --- | --- |
| COc1ccc(O)[nH+]c1 | N | 925.6 |
| C[OH+]c1ccc(O)nc1 | O | 767.3 |
| COc1ccc([OH2+])nc1 | O | 753.4 |